**Computed geometry and vibrations (gas phase, Å, at the energy minimum)**

COC(=O)[C@H]1[C@H](C)[C@](C)(CNc2nncs2)CS[C@H]1F, C12H18FN3O2S2

38
COC(=O)[C@H]1[C@H](C)[C@](C)(CNc2nncs2)CS[C@H]1F
C -4.9063 -0.5893 2.3135
O -3.6678 -0.9354 1.6796
C -2.7700 0.0640 1.6350
O -2.9868 1.1704 2.0488
C -1.4594 -0.4330 1.0405
C -0.5742 0.7428 0.5934
C -1.3094 1.5189 -0.5026
C 0.8556 0.3265 0.1624
C 1.7247 1.5700 -0.0408
C 0.8080 -0.4871 -1.1399
N 2.0952 -1.0761 -1.4900
C 2.8206 -0.5911 -2.5346
N 2.5766 0.5458 -3.1271
N 3.4828 0.8155 -4.1239
C 4.3750 -0.1083 -4.2563
S 4.2076 -1.4365 -3.1562
C 1.5255 -0.4755 1.2786
S 0.7281 -2.0521 1.6433
C -0.8621 -1.3753 2.0868
F -0.7673 -0.6836 3.2909
H -5.5142 -1.4853 2.2728
H -4.7275 -0.2894 3.3426
H -5.3862 0.2272 1.7813
H -1.7190 -1.0597 0.1843
H -0.4603 1.4019 1.4583
H -1.5683 0.8694 -1.3403
H -0.7044 2.3353 -0.8886
H -2.2277 1.9471 -0.1101
H 1.3798 2.1799 -0.8720
H 2.7504 1.2764 -0.2647
H 1.7325 2.1775 0.8653
H 0.0902 -1.3012 -1.0493
H 0.5015 0.1557 -1.9618
H 2.2167 -2.0497 -1.2770
H 5.1639 -0.0691 -4.9891
H 1.5566 0.1124 2.1961
H 2.5498 -0.7197 1.0004
H -1.5302 -2.2190 2.2503

Harmonic vibrations (cm^-1): 23, 29, 45, 48, 70, 82, 110, 123, 151, 163, 167, 204, 213, 226, 234, 245, 265, 293, 298, 320, 340, 348, 363, 381, 405, 427, 438, 489, 510, 561, 574, 598, 627, 645, 714, 738, 749, 755, 764, 789, 791, 845, 849, 879, 896, 933, 951, 963, 970, 985, 1028, 1045, 1069, 1075, 1093, 1113, 1148, 1154, 1173, 1186, 1209, 1224, 1230, 1238, 1259, 1282, 1288, 1292, 1310, 1334, 1350, 1353, 1362, 1400, 1405, 1413, 1425, 1467, 1472, 1478, 1478, 1496, 1498, 1502, 1508, 1509, 1520, 1530, 1571, 1806, 3037, 3041, 3049, 3060, 3063, 3067, 3071, 3101, 3109, 3118, 3123, 3133, 3139, 3151, 3152, 3182, 3246, 3641
Zero-point energy: 190.7 kcal/mol
Entropy at 298.15 K (vibrations below 60 cm^-1 counted as 60): 619.0 J/(mol K)
Rotational constants (GHz): 0.676, 0.135, 0.125

COC(=O)[C@H]1[C@@H](F)SC[C@@](C)(CNc2nncs2)[C@H]1C, C12H18FN3O2S2

38
COC(=O)[C@H]1[C@@H](F)SC[C@@](C)(CNc2nncs2)[C@H]1C
C 1.5487 2.8004 -3.0233
O 1.1951 1.6256 -2.2822
C 2.2382 0.9847 -1.7336
O 3.3791 1.3453 -1.8602
C 1.8001 -0.2754 -1.0087
C 2.9766 -0.8429 -0.2288
F 3.3339 0.0335 0.7843
S 2.6273 -2.4668 0.4382
C 1.0722 -2.0794 1.2761
C 0.0074 -1.4345 0.3829
C -0.3959 -2.3958 -0.7367
C -1.2074 -1.2036 1.2909
N -2.3038 -0.5609 0.5800
C -3.1154 0.3201 1.2345
N -2.8453 0.8374 2.4006
N -3.7907 1.7526 2.7949
C -4.7433 1.8926 1.9345
S -4.5822 0.9147 0.5142
C 0.5014 -0.0870 -0.2006
C 0.6159 1.0262 0.8438
H 0.6145 3.1951 -3.4049
H 2.2225 2.5448 -3.8365
H 2.0347 3.5218 -2.3721
H 1.5999 -0.9937 -1.8095
H 3.8425 -0.9549 -0.8790
H 0.7123 -3.0356 1.6600
H 1.2920 -1.4438 2.1335
H -1.0947 -1.9199 -1.4268
H 0.4633 -2.7330 -1.3121
H -0.8723 -3.2847 -0.3180
H -0.9519 -0.5628 2.1297
H -1.5296 -2.1661 1.7028
H -2.7516 -1.1077 -0.1341
H -5.5767 2.5603 2.0778
H -0.2534 0.2291 -0.9214
H 1.0995 1.9024 0.4134
H -0.3695 1.3335 1.1893
H 1.2071 0.7284 1.7068

Harmonic vibrations (cm^-1): 16, 30, 37, 57, 82, 93, 114, 149, 156, 162, 177, 205, 206, 232, 238, 256, 268, 273, 287, 299, 327, 354, 370, 395, 411, 434, 477, 501, 514, 558, 564, 600, 624, 627, 711, 750, 766, 770, 780, 792, 803, 828, 854, 872, 897, 924, 953, 964, 972, 988, 1039, 1044, 1067, 1074, 1086, 1108, 1134, 1172, 1186, 1191, 1219, 1220, 1232, 1247, 1254, 1258, 1270, 1302, 1311, 1328, 1337, 1362, 1386, 1392, 1395, 1413, 1431, 1471, 1475, 1478, 1496, 1499, 1502, 1507, 1508, 1517, 1528, 1534, 1563, 1794, 3007, 3026, 3044, 3050, 3053, 3066, 3071, 3094, 3103, 3104, 3122, 3127, 3139, 3143, 3149, 3181, 3247, 3632
Zero-point energy: 190.7 kcal/mol
Entropy at 298.15 K (vibrations below 60 cm^-1 counted as 60): 614.2 J/(mol K)
Rotational constants (GHz): 0.438, 0.168, 0.140